Calculated geometry (gas phase, Å, at the energy minimum):

50
C15H29NO3SSi
H 2.315 2.042 -3.016
C 0.370 -1.455 -2.213
H -2.838 -0.335 -0.368
H -3.299 -1.927 -0.942
Si -1.151 1.552 3.248
H 0.611 -2.483 -1.906
H 1.483 -1.803 -5.450
H -0.890 3.475 1.706
C -0.034 0.717 4.493
C -0.439 -0.032 1.025
C -2.682 2.195 4.104
H 3.617 -1.015 -4.415
C 1.499 -0.572 -1.699
H -2.418 2.948 4.848
H -1.088 -2.821 -0.561
H 3.862 0.471 -1.151
H 0.641 2.624 1.894
H 3.417 -1.542 -2.089
C 2.829 -0.698 -2.451
H 2.549 2.249 -1.265
H -2.908 -0.717 3.370
H 2.367 0.209 -4.334
C 2.654 -0.777 -3.963
H -0.554 -0.087 5.016
H -3.367 2.658 3.392
H -0.542 -2.096 -4.029
H 0.849 0.286 4.018
H -0.050 -0.404 -4.021
S -3.294 -1.925 1.394
H 1.872 -2.787 -4.053
H 0.072 3.704 3.165
C -2.245 -0.956 2.538
C -1.225 -1.740 -0.462
H -2.424 0.797 1.324
O 1.172 0.805 -1.860
H -3.222 1.399 4.618
O -0.887 -1.090 -1.655
C -2.684 -1.401 -0.214
H 0.310 1.432 5.241
H -0.392 0.631 0.159
C 1.581 -1.779 -4.365
C -0.247 2.967 2.426
H 1.661 -0.791 -0.639
H 0.492 0.090 1.582
C 2.399 1.521 -2.062
N 3.491 0.563 -2.088
O -0.381 -1.395 0.604
C 0.248 -1.411 -3.723
C -1.650 0.304 1.919
H -1.450 -1.602 2.907

Structure: C[Si](C)(C)[C@H]1CO[C@H](O[C@H]2CCC[C@H]3NCO[C@H]32)CSC1

50
C15H29NO3SSi
H -3.274 -0.098 3.115
O 1.297 -0.571 -2.000
H -1.268 -1.426 1.425
H -0.916 2.279 -0.428
H -1.882 -2.094 5.605
C -0.375 -1.147 1.998
H 1.902 -1.020 -4.425
H 2.625 0.770 -2.826
O 0.243 -0.046 -0.094
H -1.396 3.218 -3.132
H -2.198 -2.874 4.057
H 1.291 -0.517 4.778
C 1.511 -0.285 -0.653
C -0.793 1.291 -2.922
H -0.984 0.495 -2.200
C 0.403 0.112 4.700
C 0.196 0.094 1.319
S 1.200 -2.882 0.379
C 0.585 -2.334 1.995
Si -0.967 -0.740 3.752
O 0.747 2.452 -1.626
C -0.613 2.844 -1.309
H -0.473 -1.225 -3.907
H -0.637 3.912 -1.108
H 2.130 0.616 -0.553
C -0.168 -0.412 -4.568
H -2.807 0.654 4.639
H 3.008 -1.800 -0.703
H 0.077 0.348 5.714
H 1.186 0.339 1.720
H 1.680 0.606 -5.057
C 0.668 1.682 -2.813
H 0.923 2.328 -3.668
C 2.238 -1.466 -0.010
H -2.224 1.317 3.116
H -0.290 -0.767 -5.591
H 0.696 1.048 4.223
H -0.446 0.956 1.514
H -2.134 0.503 -4.421
H 1.459 -2.127 2.621
C 1.575 0.473 -2.925
H -0.594 -2.972 4.786
H 2.736 -1.150 0.908
H -0.887 1.584 -5.045
H 0.096 -3.217 2.409
C -2.452 0.389 3.641
C 1.315 -0.109 -4.316
C -1.452 -2.318 4.628
N -1.468 2.492 -2.425
C -1.088 0.793 -4.316

Structure: C[Si](C)(C)[C@H]1CO[C@H](O[C@H]2CCC[C@@H]3NCO[C@H]32)CSC1

45
C13H26N2O2SSi
H 0.381 2.008 -2.137
C 1.493 -0.002 4.672
H 1.197 3.444 0.252
H 1.061 -0.481 5.552
H -0.535 -2.233 -2.403
H 2.207 -0.849 1.176
N -0.527 2.277 0.417
H 2.384 -0.566 4.392
H 0.038 -0.269 -4.646
O 2.440 0.770 -0.099
O -0.401 -0.201 -2.101
H -2.423 -0.219 -3.671
Si 0.257 0.063 3.272
H -1.962 1.110 2.956
H 1.304 1.925 2.064
C 1.144 0.894 -0.662
C 0.412 3.058 -0.397
C 2.300 0.244 1.219
C 0.917 -0.282 -1.588
H 0.620 -2.286 2.518
H -0.955 -1.696 1.984
H -2.840 -1.345 -2.372
C -1.250 1.037 3.778
H -0.083 3.892 -0.887
C -0.747 -1.293 -2.928
S -1.005 -2.338 -5.369
H -1.368 2.139 -0.131
H 1.810 1.001 4.963
C 1.048 0.897 1.786
H -0.589 0.177 0.500
H -2.632 -3.259 -3.843
H -0.715 -2.176 3.659
C -2.225 -1.211 -3.260
H 0.992 -1.700 -4.202
C -0.241 -1.682 2.809
H 1.052 -1.216 -1.031
C -2.493 -2.283 -4.303
C -0.013 -1.289 -4.267
H -3.361 -2.058 -4.916
H -1.754 0.570 4.626
C 0.145 0.983 0.547
H 1.659 -0.245 -2.390
N 1.025 2.149 -1.367
H -0.978 2.054 4.062
H 3.208 0.489 1.766

Structure: C[Si](C)(C)[C@H]1CO[C@]2(CO[C@H]3CCSC3)NCN[C@H]12

45
C13H26N2O2SSi
H -2.206 1.240 3.273
H 0.245 -3.035 -0.963
H -2.989 2.553 1.112
H 2.529 2.567 -0.130
H -4.178 2.271 2.403
C -3.539 1.794 1.662
O 1.449 -1.436 1.326
H 3.342 -1.238 0.585
H 1.914 -1.499 -1.337
H 0.381 0.664 2.245
C 1.757 0.692 -3.599
S -4.557 0.809 0.513
H -0.660 -0.631 2.862
H -1.528 -3.005 -1.060
H 2.018 -0.255 -4.073
C 1.795 -0.543 -0.816
C 2.404 -0.688 0.570
O -1.510 0.618 1.430
N -0.567 -1.162 -1.383
C 4.369 0.585 -1.995
H 4.825 1.340 -2.637
H -0.022 0.658 -0.496
H 2.566 0.287 1.047
C -3.377 -0.459 2.556
H 2.105 1.499 -4.246
H 1.065 2.677 -1.108
C 0.299 -0.382 -0.497
C -4.034 -0.788 1.224
H -3.316 -1.267 0.564
C -0.651 -2.454 -0.726
H -1.490 -0.741 -1.350
C -0.394 -0.059 1.969
C -2.583 0.823 2.333
H 0.669 0.740 -3.544
H 4.829 0.670 -1.008
C 0.149 -1.012 0.919
C 2.137 2.483 -1.145
H 4.627 -0.395 -2.400
H -0.462 -2.903 1.301
Si 2.516 0.813 -1.901
H -4.132 -0.272 3.321
H -2.742 -1.280 2.889
N -0.740 -2.131 0.708
H 2.593 3.276 -1.740
H -4.908 -1.424 1.340

Structure: C[Si](C)(C)[C@H]1CO[C@]2(CO[C@@H]3CCSC3)NCN[C@H]12

33
C10H20O2Si
H -0.643 1.809 0.732
H -2.069 -1.711 2.289
O 0.097 -0.311 -2.559
C 0.857 -0.335 2.752
Si 0.139 -1.280 1.306
C -1.724 -1.218 1.377
C 0.460 -1.328 -1.593
C 0.208 2.069 0.106
H -2.172 -1.728 0.525
H 0.308 -3.538 2.326
H 1.614 1.186 -1.196
H -1.263 2.371 -2.911
C -0.238 3.023 -1.052
H -0.406 -1.972 -1.427
H 1.947 -0.380 2.752
H 0.566 0.715 2.727
H 0.508 -0.754 3.698
C 0.705 0.865 -0.678
H 1.766 -3.158 1.410
H -2.203 0.350 -1.897
H -2.096 -0.195 1.374
C -0.322 0.764 -1.778
H 0.491 3.819 -1.196
H 1.255 -1.918 -2.042
H 1.977 -0.780 -0.136
C -0.353 2.162 -2.351
H 0.501 2.313 -3.008
C 0.906 -0.603 -0.277
O -1.576 0.465 -1.177
H 0.297 -3.650 0.569
C 0.679 -3.070 1.412
H -1.188 3.494 -0.813
H 0.972 2.523 0.735

Structure: C[Si](C)(C)[C@H]1CO[C@]2(O)CCC[C@@H]12

33
C10H20O2Si
O -0.652 -0.202 2.779
H 1.717 0.117 3.819
C -1.874 -1.600 -2.529
H -2.394 1.548 -1.765
H -1.593 -0.293 0.472
H -2.865 -1.536 -2.077
H 0.904 -0.402 -3.682
C 0.551 -0.410 2.049
C 0.967 -0.471 -2.595
C 0.433 0.340 0.743
H 2.642 -0.035 2.319
C -1.407 1.408 -2.208
H -1.498 1.566 -3.283
H 0.975 2.306 3.246
H -1.488 -2.604 -2.345
H -0.599 -0.766 3.554
H -0.999 -2.560 0.727
H -0.620 2.042 1.550
H 0.662 2.496 0.424
H 1.398 0.179 0.248
C 1.395 1.784 2.390
C 1.695 0.294 2.745
C -0.617 -0.504 0.027
H 2.315 2.299 2.116
H 1.641 0.315 -2.253
H 1.423 -1.432 -2.353
H 0.477 -2.412 -0.244
C 0.378 1.786 1.199
H -1.993 -1.483 -3.607
O 0.666 -1.749 1.685
Si -0.733 -0.293 -1.833
C -0.155 -1.912 0.493
H -0.752 2.185 -1.810

Structure: C[Si](C)(C)[C@H]1CO[C@@]2(O)CCC[C@H]12